**Electron affinities of radicals, calculated (isolated molecules, 298.15 K, machine-learned potential, ±2 kJ/mol)**

radical: anion; electron affinity (kJ/mol)
CSN1CCN([NH])CC1: CSN1CCN([NH-])CC1; 34
C#CC[CH]C(=O)N(C)C: C#CC[CH-]C(=O)N(C)C; 163
[O]CCCc1cscn1: [O-]CCCc1cscn1; 211
[CH2]C(=O)OOCC#N: [CH2-]C(=O)OOCC#N; 241
[C]#CCCC(=O)N(C)C: [C-]#CCCC(=O)N(C)C; 302
N#Cc1ccc([O])cn1: N#Cc1ccc([O-])cn1; 324